Calculated bond dissociation enthalpy by substituent (gas phase, 298.15 K, machine-learned potential, ±2 kJ/mol)

substituent: molecule | product | bond dissociation enthalpy (kJ/mol)
dimethylamino: CN(C)c1cccc(-c2ccccc2)n1 | CN(C)c1c[c]cc(-c2ccccc2)n1 + [H] | 467.5
ethyl: CCc1cccc(-c2ccccc2)n1 | CCc1c[c]cc(-c2ccccc2)n1 + [H] | 467.8
aminomethyl: NCc1cccc(-c2ccccc2)n1 | NCc1c[c]cc(-c2ccccc2)n1 + [H] | 467.8
phenyl: c1ccc(-c2cccc(-c3ccccc3)n2)cc1 | [c]1cc(-c2ccccc2)nc(-c2ccccc2)c1 + [H] | 468.5
hydroxymethyl: OCc1cccc(-c2ccccc2)n1 | OCc1c[c]cc(-c2ccccc2)n1 + [H] | 469.6
carbamoyl: NC(=O)c1cccc(-c2ccccc2)n1 | NC(=O)c1c[c]cc(-c2ccccc2)n1 + [H] | 469.9
methoxycarbonyl: COC(=O)c1cccc(-c2ccccc2)n1 | COC(=O)c1c[c]cc(-c2ccccc2)n1 + [H] | 470.0
hydroxy: Oc1cccc(-c2ccccc2)n1 | Oc1c[c]cc(-c2ccccc2)n1 + [H] | 470.8
acetoxy: CC(=O)Oc1cccc(-c2ccccc2)n1 | CC(=O)Oc1c[c]cc(-c2ccccc2)n1 + [H] | 471.2
carboxy: O=C(O)c1cccc(-c2ccccc2)n1 | O=C(O)c1c[c]cc(-c2ccccc2)n1 + [H] | 471.6
fluoro: Fc1cccc(-c2ccccc2)n1 | Fc1c[c]cc(-c2ccccc2)n1 + [H] | 472.2
nitro: O=[N+]([O-])c1cccc(-c2ccccc2)n1 | O=[N+]([O-])c1c[c]cc(-c2ccccc2)n1 + [H] | 473.0

methyl: Cc1ccc(CCl)cc1 | Cc1[c]cc(CCl)cc1 + [H] | 471.6
methoxy: COc1ccc(CCl)cc1 | COc1[c]cc(CCl)cc1 + [H] | 471.6
hydroxymethyl: OCc1ccc(CCl)cc1 | OCc1[c]cc(CCl)cc1 + [H] | 471.9
allyl: C=CCc1ccc(CCl)cc1 | C=CCc1[c]cc(CCl)cc1 + [H] | 472.5
amino: Nc1ccc(CCl)cc1 | Nc1[c]cc(CCl)cc1 + [H] | 474.4
acetoxy: CC(=O)Oc1ccc(CCl)cc1 | CC(=O)Oc1[c]cc(CCl)cc1 + [H] | 476.2
trifluoromethyl: FC(F)(F)c1ccc(CCl)cc1 | FC(F)(F)c1[c]cc(CCl)cc1 + [H] | 478.5
nitro: O=[N+]([O-])c1ccc(CCl)cc1 | O=[N+]([O-])c1[c]cc(CCl)cc1 + [H] | 484.3

dimethylamino: CN(C)CC(=O)Cc1ccccc1 | CN(C)[CH]C(=O)Cc1ccccc1 + [H] | 328.4
vinyl: C=CCC(=O)Cc1ccccc1 | C=C[CH]C(=O)Cc1ccccc1 + [H] | 337.1
mercapto: O=C(CS)Cc1ccccc1 | O=C([CH]S)Cc1ccccc1 + [H] | 342.6
cyano: N#CCC(=O)Cc1ccccc1 | N#C[CH]C(=O)Cc1ccccc1 + [H] | 376.1
fluoro: O=C(CF)Cc1ccccc1 | O=C([CH]F)Cc1ccccc1 + [H] | 380.6
bromo: O=C(CBr)Cc1ccccc1 | O=C([CH]Br)Cc1ccccc1 + [H] | 383.7
ethyl: CCCC(=O)Cc1ccccc1 | CC[CH]C(=O)Cc1ccccc1 + [H] | 385.3
acetyl: CC(=O)CC(=O)Cc1ccccc1 | CC(=O)[CH]C(=O)Cc1ccccc1 + [H] | 385.3
isopropyl: CC(C)CC(=O)Cc1ccccc1 | CC(C)[CH]C(=O)Cc1ccccc1 + [H] | 387.1
methoxycarbonyl: COC(=O)CC(=O)Cc1ccccc1 | COC(=O)[CH]C(=O)Cc1ccccc1 + [H] | 389.5
hydroxymethyl: O=C(CCO)Cc1ccccc1 | O=C([CH]CO)Cc1ccccc1 + [H] | 393.2
nitro: O=C(Cc1ccccc1)C[N+](=O)[O-] | O=C([CH][N+](=O)[O-])Cc1ccccc1 + [H] | 400.0